Electron affinities of radicals, calculated (isolated molecules, 298.15 K, ±0.5 kcal/mol)

radical: anion | electron affinity (kcal/mol)
C=NOC(=O)[CH]SC: C=NOC(=O)[CH-]SC | 44.4